Reaction enthalpies from bond strengths, calculated (isolated molecules, 298.15 K, bond dissociation enthalpies in kcal/mol, ±0.6 kcal/mol)

O=C(C=CCO)c1ccncc1 + hydrogen sulfide (S) → O=C(C=CC(O)S)c1ccncc1 + hydrogen ([H][H]): ΔH 9.5 kcal/mol
  broken: C-H in O=C(C=CCO)c1ccncc1 66.7, S-H in hydrogen sulfide (S) 90.9
  formed: C-S in O=C(C=CC(O)S)c1ccncc1 44.0, H-H in hydrogen ([H][H]) 104.1